Reaction energies, calculated (isolated molecules, 298.15 K, machine-learned potential, ±3 kJ/mol):

reaction: type, reaction enthalpy (kJ/mol), ΔG (kJ/mol)
CC(=O)Oc1ccccc1Cl + O[N+](=O)[O-] ⇌ CC(=O)Oc1cccc([N+](=O)[O-])c1Cl + O: nitration of the aromatic ring with nitric acid, -94, -89
CC(=O)Oc1ccccc1Cl + O ⇌ CC(=O)O + Oc1ccccc1Cl: hydrolysis of the C(=O)-O bond, -19, -23
COc1ccc(CC(=O)C(O)Cl)cc1 + ClCl ⇌ O=C(Cc1ccc(OCCl)cc1)C(O)Cl + Cl: chlorination of a saturated carbon, -124, -121
COc1ccc(CC(=O)C(O)Cl)cc1 + C#N ⇌ COc1ccc(CC(O)(C#N)C(O)Cl)cc1: addition of hydrogen cyanide to the carbonyl group, -43, 7
O=C(O)C(O)(O)CC(F)F + CN ⇌ CNC(=O)C(O)(O)CC(F)F + O: condensation of the acid with methylamine, -48, -45
O=C(O)C(O)(O)CC(F)F + ClCl ⇌ O=C(O)C(O)(O)C(Cl)C(F)F + Cl: chlorination of a saturated carbon, -99, -96